## Electron affinities of radicals, computed (isolated molecules, 298.15 K, ±0.5 kcal/mol)

radical	anion	electron affinity (kcal/mol)
C[Si](C)(C)CSC(=O)[CH]C(=O)O	C[Si](C)(C)CSC(=O)[CH-]C(=O)O	77.0
C[Si](C)(C)CSC(=O)CC([O])=O	C[Si](C)(C)CSC(=O)CC(=O)[O-]	91.4
O=[N+]([O-])C1=C[N]c2cc(C3CC3)ccc21	O=[N+]([O-])c1c[n-]c2cc(C3CC3)ccc12	78.4
C[N]C(=O)c1nnc(C=O)nc1C#N	C[N-]C(=O)c1nnc(C=O)nc1C#N	88.2
[C]#CN1CCC(F)CC1	[C-]#CN1CCC(F)CC1	48.9
[CH2]C(=O)OCCc1cccc(S(C)(=O)=O)c1	[CH2-]C(=O)OCCc1cccc(S(C)(=O)=O)c1	54.3
[CH2]S(=O)(=O)c1cccc(CCOC(C)=O)c1	[CH2-]S(=O)(=O)c1cccc(CCOC(C)=O)c1	57.3
[O]CC1CCCCCS1	[O-]CC1CCCCCS1	49.6
CS[C]1CCC1=O	CS[C-]1CCC1=O	40.6
CSC1C[CH]C1=O	CSC1C[CH-]C1=O	49.7
[O]C(=O)OCCF	O=C([O-])OCCF	90.3